Proton affinities, computed (isolated molecules, 298.15 K, ±0.02 eV):

COc1ccc(CN(C=O)C[Si](C)(C)C)cc1:

ion formed                           atom  proton affinity (eV)
COc1ccc(CN(C=[OH+])C[Si](C)(C)C)cc1  O     9.696
C[OH+]c1ccc(CN(C=O)C[Si](C)(C)C)cc1  O     8.160

N#CCC(=O)OCCl:

ion formed         atom  proton affinity (eV)
[NH+]#CCC(=O)OCCl  N     7.940
N#CCC(=[OH+])OCCl  O     7.860
N#CCC(=O)[OH+]CCl  O     7.073

NCOC(=O)CO:

ion formed       atom  proton affinity (eV)
[NH3+]COC(=O)CO  N     8.984